Computed isomers (gas phase, 298.15 K)

C12H25N3OS2Si2 (±0.013 eV)

isomer,relative enthalpy (eV)
C[Si](C)(C)[C@@H]1CCO[C@]1(SCc1nnns1)[Si](C)(C)C,0.034
C[Si](C)(C)[C@@H]1CCO[C@@]1(SCc1nnns1)[Si](C)(C)C,0.000

C7H13ClFNO2S2 (±0.01 eV)

isomer,relative enthalpy (eV)
CC(C)[C@@]1(S(N)(=O)=O)[C@H](Cl)SC[C@@H]1F,0.051
CC(C)[C@@]1(S(N)(=O)=O)[C@H](F)CS[C@H]1Cl,0.063
CC(C)[C@]1(S(N)(=O)=O)[C@H](Cl)SC[C@@H]1F,0.000
CC(C)[C@@]1(S(N)(=O)=O)[C@@H](F)CS[C@@H]1Cl,0.076

C8H18N2S2 (±0.01 eV)

isomer,relative enthalpy (eV)
C[C@@H]1CS[C@@H](N)[C@H](S)[C@H]1N(C)C,0.000
C[C@@H]1CS[C@@H](N)[C@@H](S)[C@@H]1N(C)C,0.126
C[C@@H]1CS[C@H](N)[C@@H](S)[C@@H]1N(C)C,0.107
C[C@@H]1CS[C@H](N)[C@@H](S)[C@H]1N(C)C,0.071

C8H15N5O3S (±0.012 eV)

isomer,relative enthalpy (eV)
OCCn1nnnc1[C@@H](O)CC[C@@]1(NO)CS1,0.000
OCCn1nnnc1[C@@H](O)CC[C@]1(NO)CS1,0.101

C10H20N6OSSi (±0.013 eV)

isomer,relative enthalpy (eV)
C[Si](C)(CCSc1nnc[nH]1)[C@@H]1C[C@H]1NN/C=N\O,0.000
C[Si](C)(CCSc1nnc[nH]1)[C@@H]1C[C@@H]1NN/C=N\O,0.002
C[Si](C)(CCSc1nnc[nH]1)[C@@H]1C[C@@H]1NN/C=N/O,0.011
C[Si](C)(CCSc1nnc[nH]1)[C@@H]1C[C@H]1NN/C=N/O,0.152

C7H14O3Si (±0.009 eV)

isomer,relative enthalpy (eV)
C[Si](C)(C)O/C=C\CC(=O)O,0.000
C[Si](C)(C)O/C=C/CC(=O)O,0.033

C15H17N5O3 (±0.04 eV)

isomer,relative enthalpy (eV)
CO[C@@H]1c2cccc(C(N)=O)c2NC[C@@H]1C(=O)Cn1cncn1,0.000
O=C(O[C@@H]1CC[C@@H]2N[C@@H](Cc3ncon3)N[C@@H]21)c1ccccn1,0.985

C4H4N4O2 (±0.02 eV)

isomer,relative enthalpy (eV)
N#Cc1n[nH]c(OCO)n1,0.000
Nc1cnc([N+](=O)[O-])nc1,2.164
Nc1ccc([N+](=O)[O-])nn1,2.760
O=C/C(=N/O)c1cn[nH]n1,1.853
CC(=O)n1nnc(C=O)n1,0.873
Nc1cnc([N+](=O)[O-])cn1,1.935
NC#C[C@@H](O)c1nnon1,3.840
Nc1nccc([N+](=O)[O-])n1,1.565